# Enthalpies of isomers, computed (isolated molecules, 298.15 K)

## C17H31N3OS (±0.3 kcal/mol)

isomer: relative enthalpy (kcal/mol)
- CN([C@H]1CCN[C@@H]2CCCC[C@H]2C1)[C@]12CSCO[C@H]1CCN2: 0.0
- CN([C@H]1CCN[C@@H]2CCCC[C@H]2C1)[C@]12CSCO[C@@H]1CCN2: 1.9
- CN([C@H]1CCN[C@H]2CCCC[C@@H]2C1)[C@]12CSCO[C@H]1CCN2: 1.7
- CN([C@H]1CCN[C@@H]2CCCC[C@H]2C1)[C@@]12CSCO[C@H]1CCN2: 2.0

## C11H16F2N3O2PS (±0.3 kcal/mol)

- C[P@](CC(F)(F)CO)[C@H](NC#N)c1nscc1CCO: 0.0
- C[P@](CC(F)(F)CO)[C@@H](NC#N)c1nscc1CCO: 1.2

## C7H12BF2NO2 (±0.2 kcal/mol)

- OB(O)[C@H]1CC[C@H](C(F)F)[C@@H]2N[C@@H]21: 4.4
- OB(O)[C@H]1CC[C@H](C(F)F)[C@@H]2N[C@H]21: 38.4
- OB(O)[C@H]1CC[C@H](C(F)F)[C@H]2N[C@@H]21: 40.0
- OB(O)[C@H]1CC[C@@H](C(F)F)[C@H]2N[C@H]21: 0.0

## C13H21Cl2F3N2O3 (±0.3 kcal/mol)

- CCOC[C@H](COC(F)(F)F)[C@]1(NC(=O)CN)CCC(Cl)(Cl)C1: 0.3
- CCOC[C@H](COC(F)(F)F)[C@@]1(NC(=O)CN)CCC(Cl)(Cl)C1: 0.0

## C17H22N3OP (±0.9 kcal/mol)

- CP(C)c1nc(C[C@H]2CCO[C@H]3CC[C@@H]23)nc2cccnc12: 19.4
- CP(C)c1ccc([C@H](O)c2cnc3c(c2)CCCCN3)nc1: 0.0
- CNc1c(Cc2cccnc2)cccc1[P@](C)CNC(C)=O: 0.1

## C4H7FO (±0.3 kcal/mol)

- CC[C@H](F)C=O: 8.1
- F[C@H]1CCOC1: 11.4
- O=CCCCF: 8.0
- C=C(O)CCF: 13.9
- CC(=O)[C@H](C)F: 0.0
- OC[C@H]1C[C@@H]1F: 29.4